**Calculated vibrations (gas phase, harmonic)**

C/N=C(/CSC)c1ccc([N+](=O)[O-])cc1, C10H12N2O2S

Harmonic vibrations (cm^-1): 21, 31, 53, 56, 82, 103, 123, 151, 159, 192, 234, 277, 281, 319, 351, 397, 413, 487, 522, 559, 587, 633, 665, 713, 728, 751, 771, 790, 853, 866, 868, 880, 977, 984, 986, 996, 1034, 1048, 1081, 1117, 1124, 1133, 1177, 1190, 1198, 1256, 1308, 1324, 1340, 1361, 1387, 1430, 1440, 1452, 1471, 1488, 1493, 1510, 1531, 1585, 1646, 1651, 1702, 3026, 3046, 3063, 3101, 3117, 3129, 3136, 3149, 3188, 3194, 3235, 3235
Zero-point energy: 5.700 eV
Entropy at 298.15 K (vibrations below 60 cm^-1 counted as 60): 527.1 J/(mol K)
Rotational constants (GHz): 1.020, 0.268, 0.251

C/N=C(\CSC)c1ccc([N+](=O)[O-])cc1, C10H12N2O2S

Harmonic vibrations (cm^-1): 31, 41, 54, 64, 79, 101, 130, 152, 184, 202, 209, 262, 298, 316, 367, 417, 431, 490, 502, 536, 596, 640, 682, 700, 740, 760, 775, 806, 853, 868, 886, 909, 973, 989, 991, 1002, 1007, 1034, 1088, 1109, 1123, 1134, 1147, 1170, 1199, 1257, 1324, 1335, 1346, 1359, 1386, 1432, 1436, 1475, 1483, 1490, 1503, 1528, 1534, 1583, 1647, 1649, 1686, 3017, 3041, 3056, 3086, 3108, 3129, 3135, 3148, 3199, 3218, 3235, 3236
Zero-point energy: 5.710 eV
Entropy at 298.15 K (vibrations below 60 cm^-1 counted as 60): 525.8 J/(mol K)
Rotational constants (GHz): 1.116, 0.247, 0.207

C/N=C(/C[N+](=O)[O-])[S@](C)=O, C4H8N2O3S

Harmonic vibrations (cm^-1): 24, 58, 102, 133, 152, 176, 212, 232, 272, 288, 336, 394, 399, 477, 533, 580, 677, 697, 762, 917, 933, 957, 980, 1068, 1100, 1115, 1128, 1198, 1266, 1333, 1351, 1408, 1436, 1448, 1455, 1468, 1488, 1518, 1621, 1709, 3022, 3057, 3103, 3112, 3135, 3157, 3183, 3186
Zero-point energy: 3.618 eV
Entropy at 298.15 K (vibrations below 60 cm^-1 counted as 60): 440.4 J/(mol K)
Rotational constants (GHz): 1.589, 0.937, 0.761